Proton affinities, calculated (gas phase, 298.15 K, machine-learned potential, ±1.9 kJ/mol):

**COCN1CC1B(O)O**

ion formed: atom | proton affinity (kJ/mol)
COC[NH+]1CC1B(O)O: N | 944
C[OH+]CN1CC1B(O)O: O | 829
COCN1CC1B(O)[OH2+]: O | 772

**CC(C)(C)CC(C)(C)N**

CC(C)(C)CC(C)(C)[NH3+]: N | 952

**CC(=O)C(C)N**

CC(=O)C(C)[NH3+]: N | 923

**C=CC(=O)OC**

C=CC(=[OH+])OC: O | 827
C=CC(=O)[OH+]C: O | 741

**CNC(=O)C(N)OC**

CNC(=[OH+])C(N)OC: O | 929
CNC(=O)C([NH3+])OC: N | 922

**NC1CC(Cl)C(=O)O1**

[NH3+]C1CC(Cl)C(=O)O1: N | 853

**C#CCOCC1CC1**

C#CC[OH+]CC1CC1: O | 827